Conformers (calculated, isolated molecules, atoms numbered as in the SMILES, hydrogens last, from a machine-learned potential, ±0.004 eV):

OC[C@H]1C=C1OC(F)(F)F:

conformer	shape	ΔE (eV)
1	H11-O1-C2-C3 61°; O1-C2-C3-C4 -155°; C4-C5-O6-C7 0°; C5-O6-C7-F8 -61°	0.000
2	H11-O1-C2-C3 -60°; O1-C2-C3-C4 86°; C4-C5-O6-C7 2°; C5-O6-C7-F8 -60°	0.001
3	H11-O1-C2-C3 172°; O1-C2-C3-C4 85°; C4-C5-O6-C7 1°; C5-O6-C7-F8 -60°	0.017
4	H11-O1-C2-C3 64°; O1-C2-C3-C4 81°; C4-C5-O6-C7 0°; C5-O6-C7-F8 -60°	0.030
5	H11-O1-C2-C3 -66°; O1-C2-C3-C4 -149°; C4-C5-O6-C7 1°; C5-O6-C7-F8 60°	0.038

FC[C@H]1C[N@@]1Oc1ccccc1:

conformer	shape	ΔE (eV)
1	F1-C2-C3-C4 -158°; C4-N5-O6-C7 169°; N5-O6-C7-C8 -9°	0.000
2	F1-C2-C3-C4 8°; C4-N5-O6-C7 168°; N5-O6-C7-C8 177°	0.032
3	F1-C2-C3-C4 -157°; C4-N5-O6-C7 -136°; N5-O6-C7-C8 0°	0.047
4	F1-C2-C3-C4 95°; C4-N5-O6-C7 -161°; N5-O6-C7-C8 5°	0.065

CC(=O)O/C(=C/c1ccc(N)cc1)C1CC1:

conformer	shape	ΔE (eV)
1	C1-C2-O4-C5 175°; C2-O4-C5-C6 123°; C5-C6-C7-C8 30°; C9-C10-N11-H23 156°; O4-C5-C14-C15 -125°	0.000
2	C1-C2-O4-C5 176°; C2-O4-C5-C6 122°; C5-C6-C7-C8 -150°; C9-C10-N11-H23 157°; O4-C5-C14-C15 -56°	0.004
3	C1-C2-O4-C5 -177°; C2-O4-C5-C6 -87°; C5-C6-C7-C8 -148°; C9-C10-N11-H23 27°; O4-C5-C14-C15 -70°	0.042